A relaxed molecule, calculated positions (pm). Atoms in the order of the SMILES, hydrogens last

Positions:
O1 105.8 238.3 12.9
C2 116.4 154.0 -73.6
C3 64.2 166.8 -212.0
Si4 -110.1 93.8 -221.3
C5 186.4 21.0 -39.0
O6 240.5 -43.4 -125.7
C7 178.6 -21.8 105.8
C8 38.3 -71.6 130.1
C9 -61.8 12.2 178.1
C10 -190.8 -38.0 191.6
N11 -225.7 -163.0 160.6
C12 -128.8 -242.6 114.4
C13 2.9 -202.2 97.2
H14 59.5 272.0 -239.8
H15 127.4 111.1 -281.1
H16 -108.2 -43.5 -167.2
H17 -201.9 177.1 -141.5
H18 -152.5 91.8 -362.4
H19 251.6 -100.8 121.5
H20 200.0 63.5 169.8
H21 -40.1 114.9 203.8
H22 -269.9 25.5 229.2
H23 -158.4 -343.8 89.8
H24 76.6 -271.3 58.7

SMILES: O=C(C[SiH3])C(=O)Cc1ccncc1